Geometry, calculated (isolated molecules, Å, at the energy minimum):

**O=C(CBr)C(=O)CC1CC1, C7H9BrO2**

Rotational constants (GHz): 2.169, 0.389, 0.368

19
C7H9BrO2
H -0.8651 1.1501 0.1859
H -0.9577 -2.9503 -1.9413
H 2.1616 2.5036 1.9589
H 0.4753 2.8931 1.3980
H 1.0949 2.2443 -0.9431
C -1.7737 -2.6878 -1.2783
C -0.2085 0.3680 0.5743
O -2.6147 -0.5228 -0.7246
C 1.7373 1.9062 -0.1429
H -2.7493 -2.8695 -1.7110
H 2.7843 1.8493 -0.3947
Br -1.5988 -3.8266 0.2869
O 0.6957 -1.3511 -0.8528
C -1.6688 -1.2722 -0.7824
C -0.2656 -0.7955 -0.3746
C 1.1824 0.8794 0.7988
H 1.8853 0.1494 1.1737
H -0.6792 0.0369 1.5066
C 1.3646 2.2953 1.2625

**CC(=O)[C@]12CCN[C@H]1CCCN(C(F)(F)F)[C@H](C#N)C2, C13H18F3N3O**

Rotational constants (GHz): 0.578, 0.272, 0.226

38
C13H18F3N3O
C -0.5572 1.8685 0.0391
H -1.8312 2.0402 1.8079
F -0.9955 -3.8084 -1.8733
F -1.8233 -3.8490 0.1247
F -2.9104 -2.9210 -1.4751
C 1.0522 1.4521 1.9068
C 2.3619 1.9617 1.3464
H 0.2355 -1.1299 1.5965
H -0.8074 -0.1087 -1.7141
H 2.2007 2.8833 0.7689
C -1.5297 -1.1436 0.4221
C -2.6486 -0.2695 -0.0033
H 1.5376 -1.6893 -0.0084
H 3.1059 2.1593 2.1159
H 1.1970 -2.3016 -2.3701
C -0.5370 -1.1538 -1.8577
H 1.4539 1.1230 -1.1380
C -1.5395 2.6026 0.9246
H 2.8141 -1.0670 -1.0129
H -1.0722 3.5326 1.2518
H 3.5276 1.0304 -0.0806
H 1.2605 -0.6129 -2.8576
H -1.0759 -1.4913 -2.7422
C 0.9626 -1.2859 -2.0500
H -0.9969 -0.0097 2.1213
C -1.6705 -3.0989 -0.9710
H -2.4177 2.8441 0.3350
C 1.5608 0.4619 -0.2715
H -1.9621 -1.8543 1.1258
C 1.7509 -0.9599 -0.7900
H 1.2671 0.6755 2.6418
N -0.9843 -1.9160 -0.6795
H 0.4434 2.2153 2.3845
C -0.4704 -0.3800 1.2383
C 0.3553 0.8006 0.6771
O -0.4767 2.1628 -1.1335
N -3.5253 0.4117 -0.3264
N 2.7450 0.8250 0.5267

**CC(=O)[C@]12CCN[C@@H]1CCCN(C(F)(F)F)[C@H](C#N)C2, C13H18F3N3O**

Rotational constants (GHz): 0.542, 0.284, 0.247

38
C13H18F3N3O
C -2.3276 -1.6877 1.2685
H -2.9948 -2.0535 2.0465
H -2.5499 -2.2255 0.3369
H 0.8099 1.3585 2.9456
H 3.0657 0.1995 0.7162
F 1.7570 -1.7978 -3.2320
N -0.9308 -1.8169 1.6656
F -0.1301 -0.8880 -3.7477
C 0.7463 2.2466 -1.5516
C 2.2372 -0.0515 -1.2004
H 2.8447 0.7625 -1.6068
H -2.6639 0.3080 1.9937
H -0.3888 1.1471 -2.8273
C -2.4448 -0.1839 1.0462
H -3.2318 0.0870 0.3448
H -0.7756 1.9074 3.4593
H 1.7436 -1.9069 0.8135
H 2.7640 -0.9871 -1.3712
C 2.0600 0.1524 0.2944
C -0.2023 -1.0472 0.6533
H 1.6231 1.1328 0.4854
O -0.6893 2.5685 0.9693
C -0.6341 1.4347 1.3954
H -0.2815 -1.5397 -0.3221
C -0.2602 1.1790 2.8372
H -0.4878 0.1653 3.1545
N 0.9568 -0.1525 -1.9186
H -1.8255 1.5954 -0.9682
H -1.7342 -0.0924 -1.4683
C 1.2761 -0.9384 1.0146
N 1.3698 3.2101 -1.4142
C -1.1983 0.7040 -0.9469
C 0.0272 0.9910 -1.8314
H 1.3530 -0.7787 2.0897
H -0.6265 -2.7827 1.6700
C -1.0400 0.2591 0.5104
F 1.7062 0.1744 -4.0834
C 1.0772 -0.6533 -3.2207